Computed electron affinities of radicals (isolated molecules, 298.15 K, ±0.5 kcal/mol)

{"radical": "[CH2]S(=O)(=O)c1ccc(C#N)s1", "anion": "[CH2-]S(=O)(=O)c1ccc(C#N)s1", "electron_affinity_kcal_per_mol": 68.4}
{"radical": "[CH2]S(=O)(=O)c1ccc(C(F)(F)F)s1", "anion": "[CH2-]S(=O)(=O)c1ccc(C(F)(F)F)s1", "electron_affinity_kcal_per_mol": 65.0}
{"radical": "[CH2]S(=O)(=O)c1ccc(C2CC2)s1", "anion": "[CH2-]S(=O)(=O)c1ccc(C2CC2)s1", "electron_affinity_kcal_per_mol": 55.1}
{"radical": "[CH2]S(=O)(=O)c1ccc(S)s1", "anion": "[CH2-]S(=O)(=O)c1ccc(S)s1", "electron_affinity_kcal_per_mol": 60.1}
{"radical": "CS(=O)(=O)c1ccc([S])s1", "anion": "CS(=O)(=O)c1ccc([S-])s1", "electron_affinity_kcal_per_mol": 70.0}
{"radical": "[CH2]S(=O)c1ccc(C2CO2)s1", "anion": "[CH2-]S(=O)c1ccc(C2CO2)s1", "electron_affinity_kcal_per_mol": 51.2}
{"radical": "[CH2]S(=O)c1ccc(CC#N)s1", "anion": "[CH2-]S(=O)c1ccc(CC#N)s1", "electron_affinity_kcal_per_mol": 54.1}
{"radical": "CS(=O)c1ccc([CH]C#N)s1", "anion": "CS(=O)c1ccc([CH-]C#N)s1", "electron_affinity_kcal_per_mol": 57.2}